Computed proton affinities (isolated molecules, 298.15 K, ±0.02 eV)

CS(=O)C=CC=O

ion formed: atom; proton affinity (eV)
CS(=[OH+])C=CC=O: O; 9.222

COC(=O)c1cccc(CCN)c1

COC(=O)c1cccc(CC[NH3+])c1: N; 9.680
COC(=[OH+])c1cccc(CCN)c1: O; 9.022
C[OH+]C(=O)c1cccc(CCN)c1: O; 8.069

C#CC1CCCCC1OC(C)=O

C#CC1CCCCC1OC(C)=[OH+]: O; 8.844
C#CC1CCCCC1[OH+]C(C)=O: O; 8.226